Conformers, computed (isolated molecules, atoms numbered as in the SMILES, hydrogens last, machine-learned potential, ±0.004 eV)

CC(=O)N[C@@H]1CCN(C(C)(C)C)C(=O)C1:

conformer: shape | ΔE (eV)
- 1: C1-C2-N4-C5 -176°; C2-N4-C5-C6 -72°; C7-N8-C9-C10 141° | 0.000
- 2: C1-C2-N4-C5 180°; C2-N4-C5-C6 -76°; C7-N8-C9-C10 -139° | 0.016
- 3: C1-C2-N4-C5 -175°; C2-N4-C5-C6 -157°; C7-N8-C9-C10 97° | 0.069
- 4: C1-C2-N4-C5 178°; C2-N4-C5-C6 58°; C7-N8-C9-C10 125° | 0.090
- 5: C1-C2-N4-C5 176°; C2-N4-C5-C6 61°; C7-N8-C9-C10 97° | 0.097

CC(=O)N[C@@H]1CCN(C(C)=O)C(=O)C1:

- 1: C1-C2-N4-C5 -175°; C2-N4-C5-C6 -75°; C7-N8-C9-C10 172° | 0.000
- 2: C1-C2-N4-C5 179°; C2-N4-C5-C6 -77°; C7-N8-C9-C10 -173° | 0.006
- 3: C1-C2-N4-C5 177°; C2-N4-C5-C6 59°; C7-N8-C9-C10 179° | 0.018
- 4: C1-C2-N4-C5 -180°; C2-N4-C5-C6 -159°; C7-N8-C9-C10 -173° | 0.027
- 5: C1-C2-N4-C5 177°; C2-N4-C5-C6 62°; C7-N8-C9-C10 -172° | 0.045

CC(=O)N[C@@H]1CCN(CN)C(=O)C1:

- 1: C1-C2-N4-C5 -178°; C2-N4-C5-C6 -77°; C7-N8-C9-N10 92°; N8-C9-N10-H25 62° | 0.000
- 2: C1-C2-N4-C5 179°; C2-N4-C5-C6 -76°; C7-N8-C9-N10 -112°; N8-C9-N10-H25 57° | 0.011
- 3: C1-C2-N4-C5 178°; C2-N4-C5-C6 -75°; C7-N8-C9-N10 81°; N8-C9-N10-H25 78° | 0.028
- 4: C1-C2-N4-C5 -178°; C2-N4-C5-C6 -74°; C7-N8-C9-N10 84°; N8-C9-N10-H25 76° | 0.036
- 5: C1-C2-N4-C5 -176°; C2-N4-C5-C6 -154°; C7-N8-C9-N10 90°; N8-C9-N10-H25 -58° | 0.050

CC(=O)N[C@@H]1CCN(CO)C(=O)C1:

- 1: C1-C2-N4-C5 -177°; C2-N4-C5-C6 -74°; C7-N8-C9-O10 -94°; N8-C9-O10-H25 -71°; hydrogen bond O10-H···O12 2.22 Å | 0.000
- 2: C1-C2-N4-C5 178°; C2-N4-C5-C6 -76°; C7-N8-C9-O10 93°; N8-C9-O10-H25 70°; hydrogen bond O10-H···O12 2.26 Å | 0.020
- 3: C1-C2-N4-C5 177°; C2-N4-C5-C6 62°; C7-N8-C9-O10 90°; N8-C9-O10-H25 70°; hydrogen bond O10-H···O12 2.25 Å | 0.074
- 4: C1-C2-N4-C5 -175°; C2-N4-C5-C6 -160°; C7-N8-C9-O10 -105°; N8-C9-O10-H25 -68°; hydrogen bond O10-H···O12 2.24 Å | 0.077

CC(=O)N[C@@H]1CCN(N(C)C)C(=O)C1:

- 1: C1-C2-N4-C5 -175°; C2-N4-C5-C6 -74°; C7-N8-N9-C10 124° | 0.000
- 2: C1-C2-N4-C5 179°; C2-N4-C5-C6 -76°; C7-N8-N9-C10 -123° | 0.009
- 3: C1-C2-N4-C5 -174°; C2-N4-C5-C6 -158°; C7-N8-N9-C10 121° | 0.058
- 4: C1-C2-N4-C5 176°; C2-N4-C5-C6 62°; C7-N8-N9-C10 -124° | 0.083
- 5: C1-C2-N4-C5 175°; C2-N4-C5-C6 87°; C7-N8-N9-C10 131° | 0.118